Computed vibrations (gas phase, harmonic)

CC[C@H](N)N([C@@H]1C[C@H](O)O[C@]1(C)C(=O)S)[C@@H]1C[C@H](F)CS1, C13H23FN2O3S2

Frequencies (harmonic, cm-1): 34, 47, 52, 66, 69, 88, 90, 127, 128, 144, 159, 166, 176, 202, 209, 227, 253, 263, 274, 298, 302, 330, 344, 368, 382, 392, 413, 435, 446, 453, 464, 476, 484, 513, 518, 535, 586, 598, 665, 690, 749, 768, 779, 789, 806, 857, 878, 890, 901, 913, 920, 929, 949, 987, 1002, 1020, 1042, 1043, 1044, 1062, 1072, 1080, 1084, 1116, 1118, 1128, 1144, 1144, 1166, 1183, 1208, 1226, 1235, 1242, 1247, 1266, 1278, 1285, 1287, 1303, 1310, 1338, 1341, 1378, 1391, 1393, 1393, 1403, 1412, 1440, 1449, 1466, 1476, 1482, 1486, 1492, 1493, 1501, 1503, 1506, 1517, 1646, 1744, 2699, 2995, 3031, 3037, 3043, 3060, 3061, 3069, 3070, 3072, 3082, 3110, 3116, 3120, 3121, 3127, 3130, 3135, 3144, 3147, 3489, 3585, 3820
Zero-point energy: 229.3 kcal/mol
Entropy at 298.15 K (vibrations below 60 cm^-1 counted as 60): 649.9 J/(mol K)
Rotational constants (GHz): 0.332, 0.238, 0.206

C[S@](=O)C/N=C/CCl, C4H8ClNOS

Frequencies (harmonic, cm-1): 45, 79, 89, 115, 197, 238, 296, 312, 353, 371, 483, 554, 637, 695, 760, 868, 907, 957, 978, 997, 1074, 1108, 1116, 1198, 1228, 1266, 1281, 1333, 1401, 1455, 1467, 1478, 1482, 1702, 3028, 3051, 3079, 3097, 3119, 3154, 3172, 3174
Zero-point energy: 76.3 kcal/mol
Entropy at 298.15 K (vibrations below 60 cm^-1 counted as 60): 411.9 J/(mol K)
Rotational constants (GHz): 3.796, 0.559, 0.550

C[S@](=O)C/N=C\CCl, C4H8ClNOS

Frequencies (harmonic, cm-1): 47, 82, 94, 142, 197, 240, 281, 328, 367, 427, 512, 575, 652, 698, 758, 855, 910, 958, 966, 998, 1011, 1085, 1106, 1193, 1229, 1264, 1270, 1335, 1416, 1454, 1464, 1468, 1502, 1699, 3041, 3052, 3110, 3122, 3126, 3156, 3173, 3199
Zero-point energy: 76.6 kcal/mol
Entropy at 298.15 K (vibrations below 60 cm^-1 counted as 60): 406.9 J/(mol K)
Rotational constants (GHz): 3.555, 0.671, 0.627